**Vibrations of C=C(CO/C=C\B(O)O)c1ccc(F)cc1, C11H12BFO3, calculated (gas phase, harmonic)**

Frequencies (harmonic, cm-1): 10, 22, 40, 56, 92, 105, 133, 192, 220, 293, 310, 317, 357, 382, 403, 421, 450, 479, 495, 510, 567, 622, 644, 661, 682, 688, 699, 734, 758, 793, 803, 828, 843, 858, 930, 951, 960, 967, 969, 977, 1033, 1033, 1047, 1106, 1119, 1120, 1139, 1181, 1224, 1271, 1299, 1308, 1326, 1345, 1351, 1389, 1426, 1436, 1456, 1465, 1506, 1554, 1634, 1657, 1676, 1685, 3044, 3108, 3145, 3150, 3191, 3192, 3195, 3218, 3220, 3240, 3800, 3856
Zero-point energy: 570 kJ/mol
Entropy at 298.15 K (vibrations below 60 cm^-1 counted as 60): 516.1 J/(mol K)
Rotational constants (GHz): 0.600, 0.399, 0.282